Computed positions (Å) and forces (eV/Å, ±0.009), distorted molecules. Atoms in the order of the SMILES, hydrogens last

**C=C[C@H](C=O)c1cccs1**

Energy above the relaxed shape: 1.752 eV

atom x y z Fx Fy Fz
C1 1.749 1.608 0.360 0.539 0.475 -0.059
C2 0.583 1.700 0.994 2.210 -0.461 0.710
C3 -0.422 0.705 0.759 -6.413 4.931 -2.295
C4 -1.276 0.269 1.879 1.284 -1.295 0.571
O5 -0.818 0.333 2.991 -0.532 0.274 1.113
C6 -0.461 -0.151 -0.390 1.394 -2.120 -0.365
C7 0.129 -1.377 -0.230 -0.059 -0.589 -0.853
C8 0.168 -2.131 -1.434 0.052 -0.185 0.071
C9 -0.395 -1.464 -2.484 0.050 -0.004 0.120
S10 -0.971 0.075 -2.014 -0.010 0.366 0.201
H11 2.586 2.222 0.659 -0.051 0.217 -0.251
H12 1.896 0.924 -0.464 0.051 -0.145 0.126
H13 0.472 2.384 1.825 -0.219 -0.118 -0.042
H14 -1.419 1.610 0.286 1.762 -1.784 1.214
H15 -2.209 -0.284 1.676 -0.021 0.404 -0.246
H16 0.530 -1.716 0.714 0.019 0.039 0.010
H17 0.592 -3.119 -1.516 -0.011 -0.025 -0.043
H18 -0.503 -1.796 -3.503 -0.046 0.017 0.014

Bond to hydrogen, length, relaxed length, force on H away from its neighbour:
C1–H11 1.080 1.080 0.014
C1–H12 1.081 1.081 0.003
C2–H13 1.082 1.082 -0.084
C3–H14 1.427 1.098 -2.765
C4–H15 1.103 1.103 -0.139
C7–H16 1.080 1.080 0.004
C8–H17 1.078 1.078 0.022
C9–H18 1.077 1.077 -0.014

**C=C[C@H](N)S/C=C/CCl**

Energy above the relaxed shape: 6.223 eV

atom x y z Fx Fy Fz
C1 -0.040 -1.394 -2.545 -0.845 13.493 2.876
C2 -0.978 -0.316 -2.171 0.298 -5.864 0.790
C3 -0.831 0.998 -1.497 3.585 -0.302 -7.435
N4 0.598 1.210 -1.973 4.070 4.252 6.582
S5 -1.323 1.256 0.021 -2.027 0.973 5.164
C6 -0.438 0.107 1.016 1.103 3.209 3.237
C7 0.056 0.456 2.295 1.964 -9.086 -6.320
C8 0.977 -0.567 3.070 -4.050 -2.463 -4.786
Cl9 0.011 -1.179 4.331 -1.863 -0.970 2.743
H10 -0.329 -2.263 -2.609 -2.965 -8.692 -0.999
H11 0.934 -1.052 -2.398 1.671 -0.254 -0.676
H12 -1.917 -0.706 -1.826 -1.100 -0.534 -0.893
H13 -1.439 1.746 -2.111 0.647 -0.768 0.738
H14 0.852 2.289 -1.497 -0.801 -3.063 -2.106
H15 1.376 0.767 -0.997 -2.953 0.930 -3.456
H16 -0.165 -0.729 0.462 0.600 -1.781 -0.345
H17 -0.060 1.246 2.786 -1.514 6.782 3.465
H18 1.033 -1.608 2.435 1.216 3.120 1.045
H19 1.729 -0.125 3.588 2.959 1.018 0.377

Bond to hydrogen, length, relaxed length, force on H away from its neighbour:
C1–H10 0.918 1.080 9.231
C1–H11 1.043 1.081 1.382
C2–H12 1.074 1.084 0.869
C3–H13 1.143 1.092 -1.243
N4–H14 1.206 1.011 -3.739
N4–H15 1.324 1.012 -4.593
C6–H16 1.039 1.085 1.774
C7–H17 0.937 1.082 7.718
C8–H18 1.221 1.085 -3.149
C8–H19 1.014 1.086 2.829

**COC/C(=C/CO)C1CC1**

Energy above the relaxed shape: 11.512 eV

atom x y z Fx Fy Fz
C1 2.037 -2.055 -0.688 -2.350 -3.193 14.992
O2 0.727 -2.673 -0.504 -1.893 5.013 -1.080
C3 -0.115 -1.523 -1.010 -5.360 -2.764 8.090
C4 -0.089 -0.002 -0.134 1.648 -7.038 -11.400
C5 0.247 0.775 -1.078 2.039 8.565 -1.364
C6 0.512 2.417 -0.432 -1.540 -1.586 -19.065
O7 -0.289 3.352 -1.229 -3.623 -1.836 1.615
C8 -0.371 -0.231 1.087 -0.370 0.435 10.156
C9 -1.728 -0.634 1.561 14.122 3.780 10.348
C10 -1.305 0.848 1.721 1.849 -0.578 1.793
H11 2.380 -1.245 -0.078 -0.899 1.379 -0.263
H12 2.458 -2.852 -0.086 1.841 -0.392 -0.660
H13 2.194 -2.123 -1.540 3.386 -0.256 -13.824
H14 -1.411 -1.922 -0.780 3.731 0.972 -0.674
H15 -0.107 -1.419 -1.977 0.855 0.614 -5.360
H16 0.432 0.807 -2.235 -0.443 -0.921 2.597
H17 0.462 2.324 0.409 -2.486 -0.985 16.793
H18 1.482 2.641 -0.646 2.659 0.747 -1.026
H19 -1.340 3.019 -1.186 4.389 1.269 -0.025
H20 0.605 -0.554 1.698 -2.518 0.549 -0.879
H21 -2.404 -0.687 1.063 -13.766 -1.933 -10.654
H22 -1.755 -0.949 2.548 -0.220 -1.645 1.170
H23 -0.837 1.159 2.719 -1.542 -0.133 -1.488
H24 -1.799 1.570 1.074 0.491 -0.063 0.209

Bond to hydrogen, length, relaxed length, force on H away from its neighbour:
C1–H11 1.070 1.093 0.606
C1–H12 1.084 1.086 0.637
C1–H13 0.869 1.094 14.185
C3–H14 1.375 1.090 -3.910
C3–H15 0.973 1.097 5.402
C5–H16 1.172 1.086 -2.659
C6–H17 0.848 1.090 16.917
C6–H18 1.018 1.089 2.913
O7–H19 1.103 0.960 -4.565
C8–H20 1.196 1.083 -2.652
C9–H21 0.841 1.081 17.490
C9–H22 1.036 1.078 1.620
C10–H23 1.145 1.079 -1.963
C10–H24 1.088 1.079 -0.389